## Computed conformers (isolated molecules, atoms numbered as in the SMILES, hydrogens last, from a machine-learned potential, ±0.1 kcal/mol)

### COP(=O)(OC)Oc1ccc(OC(C)=O)o1

conformer: shape, ΔE (kcal/mol)
1: C1-O2-P3-O4 44°; O2-P3-O5-C6 -96°; O2-P3-O7-C8 175°; P3-O7-C8-C9 -34°; C10-C11-O12-C13 -1°, 0.00
2: C1-O2-P3-O4 -179°; O2-P3-O5-C6 174°; O2-P3-O7-C8 -77°; P3-O7-C8-C9 -37°; C10-C11-O12-C13 0°, 0.10
3: C1-O2-P3-O4 -49°; O2-P3-O5-C6 -52°; O2-P3-O7-C8 -175°; P3-O7-C8-C9 35°; C10-C11-O12-C13 103°, 0.11
4: C1-O2-P3-O4 -51°; O2-P3-O5-C6 139°; O2-P3-O7-C8 177°; P3-O7-C8-C9 38°; C10-C11-O12-C13 0°, 0.33
5: C1-O2-P3-O4 48°; O2-P3-O5-C6 -177°; O2-P3-O7-C8 -51°; P3-O7-C8-C9 0°; C10-C11-O12-C13 2°, 0.87

### CC(C)N(C#Cc1cc[nH]n1)[C@@H](N)F

1: C1-C2-N4-C5 54°; C2-N4-C12-N13 -179°; N4-C12-N13-H26 179°, 0.00
2: C1-C2-N4-C5 66°; C2-N4-C12-N13 96°; N4-C12-N13-H26 52°, 0.48
3: C1-C2-N4-C5 69°; C2-N4-C12-N13 -42°; N4-C12-N13-H26 73°, 1.31
4: C1-C2-N4-C5 70°; C2-N4-C12-N13 -42°; N4-C12-N13-H26 73°, 1.33
5: C1-C2-N4-C5 -178°; C2-N4-C12-N13 70°; N4-C12-N13-H26 178°, 1.94

### C#CC/C=C/N(C)Cc1cccs1

1: C2-C3-C4-C5 -9°; C4-C5-N6-C7 -8°; C5-N6-C8-C9 75°; N6-C8-C9-C10 -68°, 0.00
2: C2-C3-C4-C5 116°; C4-C5-N6-C7 -7°; C5-N6-C8-C9 81°; N6-C8-C9-C10 117°, 0.25
3: C2-C3-C4-C5 120°; C4-C5-N6-C7 7°; C5-N6-C8-C9 -80°; N6-C8-C9-C10 35°, 0.71
4: C2-C3-C4-C5 117°; C4-C5-N6-C7 -7°; C5-N6-C8-C9 80°; N6-C8-C9-C10 -57°, 0.89

### CC#C[C@@H]1CC[C@@H](c2ccc(Cl)cc2)C1=O

1: C6-C7-C8-C9 -179°, 0.00
2: C6-C7-C8-C9 0°, 0.01
3: C6-C7-C8-C9 70°, 0.08
4: C6-C7-C8-C9 -174°, 0.55
5: C6-C7-C8-C9 107°, 1.32

### O=C(O)C[C@@H]1C[C@@H]1/C=C/S

1: O1-C2-O3-H11 -1°; O1-C2-C4-C5 -10°; C2-C4-C5-C6 151°; C6-C7-C8-C9 24°; C8-C9-S10-H20 0°, 0.00
2: O1-C2-O3-H11 0°; O1-C2-C4-C5 -4°; C2-C4-C5-C6 -85°; C6-C7-C8-C9 24°; C8-C9-S10-H20 0°, 0.90
3: O1-C2-O3-H11 1°; O1-C2-C4-C5 -106°; C2-C4-C5-C6 153°; C6-C7-C8-C9 30°; C8-C9-S10-H20 4°, 0.91
4: O1-C2-O3-H11 0°; O1-C2-C4-C5 -4°; C2-C4-C5-C6 -85°; C6-C7-C8-C9 19°; C8-C9-S10-H20 -150°, 1.00
5: O1-C2-O3-H11 0°; O1-C2-C4-C5 2°; C2-C4-C5-C6 153°; C6-C7-C8-C9 -151°; C8-C9-S10-H20 1°, 1.01

### O=C(O)C[C@@H]1C[C@H]1/C=C\S

1: O1-C2-O3-H11 1°; O1-C2-C4-C5 -85°; C2-C4-C5-C6 144°; C6-C7-C8-C9 -174°; C8-C9-S10-H20 -19°, 0.00
2: O1-C2-O3-H11 -1°; O1-C2-C4-C5 -16°; C2-C4-C5-C6 148°; C6-C7-C8-C9 -175°; C8-C9-S10-H20 -34°, 0.10
3: O1-C2-O3-H11 -1°; O1-C2-C4-C5 97°; C2-C4-C5-C6 154°; C6-C7-C8-C9 -169°; C8-C9-S10-H20 -19°, 0.72
4: O1-C2-O3-H11 0°; O1-C2-C4-C5 4°; C2-C4-C5-C6 155°; C6-C7-C8-C9 -71°; C8-C9-S10-H20 3°, 1.23
5: O1-C2-O3-H11 -1°; O1-C2-C4-C5 -9°; C2-C4-C5-C6 -86°; C6-C7-C8-C9 -78°; C8-C9-S10-H20 7°, 1.70